A distorted molecule, computed positions (Å) and forces (eV/Å, ±0.009). Atoms in the order of the SMILES, hydrogens last

C=C(C)c1ccc(C(F)(F)F)cc1

Energy above the relaxed shape: 0.389 eV

{"atoms": ["C", "C", "C", "C", "C", "C", "C", "C", "F", "F", "F", "C", "C", "H", "H", "H", "H", "H", "H", "H", "H", "H"],
 "positions": [[-0.145, 1.397, 2.768], [-0.645, 1.388, 1.527], [-1.743, 2.333, 1.126], [-0.154, 0.43, 0.511], [-1.001, -0.046, -0.495], [-0.556, -0.977, -1.425], [0.754, -1.438, -1.369], [1.24, -2.415, -2.395], [1.622, -1.802, -3.526], [2.291, -3.118, -1.962], [0.287, -3.291, -2.737], [1.621, -0.955, -0.394], [1.099, -0.067, 0.457], [-0.502, 2.103, 3.504], [0.609, 0.689, 3.083], [-1.481, 2.876, 0.217], [-1.935, 3.051, 1.92], [-2.672, 1.799, 0.928], [-2.024, 0.295, -0.546], [-1.228, -1.351, -2.182], [2.643, -1.301, -0.361], [1.852, 0.359, 1.273]],
 "forces": [[0.006, -0.038, -0.045], [0.193, 0.006, 0.104], [0.025, -0.02, -0.053], [-2.163, 0.153, -0.774], [-0.46, 0.089, -0.102], [0.038, -0.013, 0.02], [0.046, -0.285, -0.34], [-0.1, -0.018, -0.074], [0.007, 0.012, 0.004], [0.022, -0.001, 0.024], [0.016, -0.006, -0.008], [-0.073, -1.581, -1.936], [4.114, 2.508, 4.797], [-0.009, 0.005, 0.003], [0.014, 0.014, -0.01], [-0.006, -0.011, 0.012], [0.014, -0.012, -0.002], [-0.011, -0.002, -0.003], [-0.034, -0.022, -0.048], [-0.006, -0.002, -0.01], [-0.027, 0.135, 0.154], [-1.605, -0.908, -1.715]]}